# Acidities, computed (gas phase, 298.15 K, ±0.5 kcal/mol)

## NCC=CC(=O)CF

ion formed: atom; deprotonation enthalpy (kcal/mol)
NCC=CC(=O)[CH-]F: C; 357.8

## NCC=CC(=O)CN

N[CH-]C(=O)C=CCN: C; 355.2
[NH-]CC(=O)C=CCN: N; 379.2